## Tautomeric equilibria (computed, isolated molecules, 298.15 K, ±0.013 to 0.03 eV)

tautomer A	tautomer B	ΔH (A to B) (eV)	ΔG (A to B) (eV)
O=C(O)CC1=CCCC1c1cccs1	OC(O)=CC1=CCCC1c1cccs1	0.879	0.897
O=C(O)CC1CCC=C1C1CCC1	OC(O)=CC1CCC=C1C1CCC1	1.048	1.034
O=CC1CCC=C1CF	OC=C1CCC=C1CF	0.148	0.185
O=[N+]([O-])C1C=CCC1	[O-][N+](O)=C1C=CCC1	0.288	0.272
O=[N+]([O-])C1CCC=C1Cc1ccccc1	[O-][N+](O)=C1CCC=C1Cc1ccccc1	0.385	0.363
O=[N+]([O-])C1CCC=C1[SiH3]	[O-][N+](O)=C1CCC=C1[SiH3]	0.259	0.260
OC1=CCCC1	O=C1CCCC1 (cyclopentanone)	-0.512	-0.495
OC1=CCCC1c1ccc(Cl)cc1	OC1=C(c2ccc(Cl)cc2)CCC1	-0.168	-0.164
OC1=CCCC1c1ccc(Cl)cc1	O=C1CCCC1c1ccc(Cl)cc1	-0.442	-0.434